Calculated torsional energies of Cc1ccc(/C=C/N)cc1 (isolated molecules, the rest relaxed at each angle, atoms numbered as in the SMILES, hydrogens last, ±0.4 kJ/mol)

C4-C5-C6-C7 angle (degrees)	torsional energy (kJ/mol)
0	0.3
30	0.6
60	7.9
90	14.7
120	7.9
150	0.6
180	0.4
210	0.6
240	7.9
270	14.7
300	7.9
330	0.6